Electron affinities of radicals (computed, gas phase, 298.15 K, from a machine-learned potential, ±0.6 kcal/mol)

radical: anion, electron affinity (kcal/mol)
- CC(C)c1cccc(C[CH]C=O)c1: CC(C)c1cccc(C[CH-]C=O)c1, 46.6